Enthalpies of isomers of C4H9BO3, calculated (isolated molecules, 298.15 K, machine-learned potential, ±0.18 kcal/mol)

{"isomer": "C[C@H](O)/C=C\\B(O)O", "relative_enthalpy_kcal_per_mol": 0.0}
{"isomer": "C[C@H](O)/C=C/B(O)O", "relative_enthalpy_kcal_per_mol": 0.9}